Distorted molecules, calculated positions (Å) and forces (eV/Å, ±0.009). Atoms in the order of the SMILES, hydrogens last

CS/C(=C\c1ccc([N+](=O)[O-])cc1)C1CC1

Energy above the relaxed shape: 2.83 eV

atom x y z Fx Fy Fz
C1 0.43 1.03 -3.63 0.01 0.00 -0.03
S2 0.29 -0.06 -2.20 0.00 0.02 -0.01
C3 0.35 1.05 -0.84 -0.06 -0.19 0.00
C4 0.01 0.68 0.42 -0.24 0.20 0.52
C5 -0.47 -0.60 0.93 3.07 -1.68 -5.66
C6 -1.14 -0.87 1.99 -1.75 13.58 6.10
C7 -1.70 -1.74 2.70 -2.14 -6.85 1.95
C8 -1.47 -2.94 2.05 -0.42 -1.53 0.33
N9 -1.99 -4.18 2.64 0.08 -0.27 -0.18
O10 -1.79 -5.22 2.04 -0.03 -0.07 0.04
O11 -2.60 -4.09 3.70 0.00 0.08 0.01
C12 -0.74 -3.01 0.87 -0.02 -0.19 -0.02
C13 -0.25 -1.84 0.32 0.83 -0.38 -1.37
C14 0.82 2.43 -1.12 0.02 0.04 0.04
C15 2.29 2.70 -1.28 0.00 -0.05 0.04
C16 1.56 3.23 -0.08 0.00 -0.03 -0.02
H17 1.36 1.59 -3.60 -0.02 -0.01 0.00
H18 -0.42 1.70 -3.71 0.01 0.00 0.01
H19 0.44 0.36 -4.49 -0.01 0.01 0.02
H20 0.05 1.47 1.16 -0.04 -0.04 0.08
H21 -1.36 0.36 2.64 0.56 -3.00 -1.62
H22 -2.25 -1.73 3.63 0.15 0.51 -0.12
H23 -0.57 -3.97 0.41 -0.01 0.03 0.01
H24 0.35 -1.91 -0.58 0.04 -0.19 -0.09
H25 0.17 3.00 -1.77 0.00 -0.02 0.01
H26 2.60 3.40 -2.05 0.00 0.02 -0.02
H27 2.95 1.86 -1.13 -0.01 0.02 -0.01
H28 1.77 2.76 0.87 0.00 0.00 0.00
H29 1.36 4.29 -0.04 -0.01 0.02 0.00

COc1ccc(CC(=O)NCB(O)O)cc1

Energy above the relaxed shape: 1.99 eV

atom x y z Fx Fy Fz
C1 -1.18 2.84 3.89 0.58 -0.02 0.75
O2 -1.21 3.17 2.52 0.03 -0.26 0.53
C3 -0.44 2.41 1.71 0.40 -1.05 -0.44
C4 -0.47 2.75 0.37 0.33 -0.15 -0.41
C5 0.26 2.09 -0.59 1.65 -3.87 4.48
C6 1.05 0.92 -0.21 -1.61 2.53 3.33
C7 1.82 0.16 -1.13 2.10 -1.11 -2.90
C8 1.11 -1.02 -1.83 0.45 1.42 1.06
O9 1.71 -1.71 -2.66 -0.60 -0.21 0.27
N10 -0.16 -1.12 -1.44 -0.49 -4.53 -3.83
C11 -1.10 -2.19 -2.08 0.79 1.02 1.51
B12 -0.57 -3.68 -1.94 -6.27 -0.77 1.25
O13 0.56 -4.14 -2.21 6.96 0.64 -1.83
O14 -1.57 -4.68 -1.62 -1.78 9.58 -0.22
C15 1.08 0.59 1.22 0.22 0.29 -3.62
C16 0.32 1.29 2.08 -0.66 0.90 3.70
H17 -1.76 3.59 4.38 -0.62 0.20 0.18
H18 -1.56 1.83 4.14 0.16 0.50 -0.39
H19 -0.17 2.97 4.34 -0.28 -0.32 -0.52
H20 -1.11 3.51 0.04 -0.82 1.20 -0.13
H21 0.15 2.30 -1.56 -0.25 1.04 -3.75
H22 2.76 -0.27 -0.70 -0.68 0.40 -0.31
H23 2.13 0.81 -2.01 -0.06 -0.66 0.88
H24 -0.52 -0.57 -0.75 -0.90 1.96 2.23
H25 -2.12 -2.07 -1.66 0.78 0.05 -0.19
H26 -1.13 -1.94 -3.13 -0.17 0.13 -0.56
H27 1.24 -3.38 -2.50 -1.78 -1.68 0.72
H28 -1.33 -5.50 -1.61 2.68 -7.43 0.00
H29 1.71 -0.21 1.57 0.04 -0.20 -0.04
H30 0.38 1.01 3.19 -0.18 0.41 -1.75